Calculated bonds broken and formed (gas phase, 298.15 K, bond dissociation enthalpies in kJ/mol, ±2 kJ/mol)

NCC1CC(F)C(=O)O1 + S (hydrogen sulfide) → NCS + O=C1OCCC1F
Broken: C-C in NCC1CC(F)C(=O)O1 354.0, S-H in S (hydrogen sulfide) 380.5
Formed: C-S in NCS 288.9, C-H in O=C1OCCC1F 408.9
ΔH = 734.5 - 697.8 = 36.7 kJ/mol

CC(=O)c1ccns1 + N (ammonia) → CC(=O)c1sncc1N + [H][H] (hydrogen)
Broken: C-H in CC(=O)c1ccns1 486.2, N-H in N (ammonia) 448.6
Formed: C-N in CC(=O)c1sncc1N 462.2, H-H in [H][H] (hydrogen) 435.4
ΔH = 934.8 - 897.6 = 37.2 kJ/mol

c1cc2c(cn1)SC2 + CCl (chloromethane) → C (methane) + ClC1Sc2cnccc21
Broken: H-C in c1cc2c(cn1)SC2 384.0, C-Cl in CCl (chloromethane) 349.7
Formed: H-C in C (methane) 438.0, C-Cl in ClC1Sc2cnccc21 304.9
ΔH = 733.7 - 742.9 = -9.2 kJ/mol